## Effects of one substituent, computed (isolated molecules, 298.15 K, ±0.5 kcal/mol)

### Bond dissociation enthalpy

| substituent | molecule | product | bond dissociation enthalpy (kcal/mol) |
| --- | --- | --- | --- |
| vinyl | C=CCC(C=C)(OC)OC | [CH2]C=C + C=C[C](OC)OC | 61.3 |
| ethynyl | C#CCC(C=C)(OC)OC | C#C[CH2] + C=C[C](OC)OC | 65.0 |
| dimethylamino | C=CC(CN(C)C)(OC)OC | C=C[C](OC)OC + [CH2]N(C)C | 65.9 |
| acetyl | C=CC(CC(C)=O)(OC)OC | C=C[C](OC)OC + [CH2]C(C)=O | 69.4 |
| cyclopropyl | C=CC(CC1CC1)(OC)OC | C=C[C](OC)OC + [CH2]C1CC1 | 73.3 |
| H | C=CC(C)(OC)OC | C=C[C](OC)OC + [CH3] | 76.7 |

### Deprotonation enthalpy

| substituent | molecule | product | deprotonation enthalpy (kcal/mol) |
| --- | --- | --- | --- |
| carboxy | O=C(O)CC(=O)OCBr | O=C(O)[CH-]C(=O)OCBr | 325.9 |
| formyl | O=CCC(=O)OCBr | O=C[CH-]C(=O)OCBr | 328.4 |
| nitro | O=C(C[N+](=O)[O-])OCBr | O=C([CH-][N+](=O)[O-])OCBr | 328.6 |
| cyano | N#CCC(=O)OCBr | N#C[CH-]C(=O)OCBr | 329.4 |
| acetyl | CC(=O)CC(=O)OCBr | CC(=O)[CH-]C(=O)OCBr | 332.1 |
| methylsulfonyl | CS(=O)(=O)CC(=O)OCBr | CS(=O)(=O)[CH-]C(=O)OCBr | 332.4 |
| 4-pyridyl | O=C(Cc1ccncc1)OCBr | O=C([CH-]c1ccncc1)OCBr | 333.5 |
| carbamoyl | NC(=O)CC(=O)OCBr | NC(=O)[CH-]C(=O)OCBr | 333.9 |
| methoxycarbonyl | COC(=O)CC(=O)OCBr | COC(=O)[CH-]C(=O)OCBr | 336.7 |
| methylsulfinyl | CS(=O)CC(=O)OCBr | CS(=O)[CH-]C(=O)OCBr | 338.6 |
| ethynyl | C#CCC(=O)OCBr | C#C[CH-]C(=O)OCBr | 341.2 |
| phenyl | O=C(Cc1ccccc1)OCBr | O=C([CH-]c1ccccc1)OCBr | 341.4 |
| vinyl | C=CCC(=O)OCBr | C=C[CH-]C(=O)OCBr | 343.5 |
| diazomethyl | [N-]=[N+]=CCC(=O)OCBr | [N-]=[N+]=C[CH-]C(=O)OCBr | 343.6 |
| trifluoromethyl | O=C(CC(F)(F)F)OCBr | O=C([CH-]C(F)(F)F)OCBr | 343.7 |
| mercapto | O=C(CS)OCBr | O=C([CH-]S)OCBr | 346.4 |
| methylthio | CSCC(=O)OCBr | CS[CH-]C(=O)OCBr | 347.2 |
| acetamido | CC(=O)NCC(=O)OCBr | CC(=O)N[CH-]C(=O)OCBr | 347.3 |
| chloro | O=C(CCl)OCBr | O=C([CH-]Cl)OCBr | 349.2 |
| trimethylsilyl | C[Si](C)(C)CC(=O)OCBr | C[Si](C)(C)[CH-]C(=O)OCBr | 349.9 |
| methoxymethyl | COCCC(=O)OCBr | COC[CH-]C(=O)OCBr | 350.9 |
| acetoxy | CC(=O)OCC(=O)OCBr | CC(=O)O[CH-]C(=O)OCBr | 350.9 |
| hydroxymethyl | O=C(CCO)OCBr | O=C([CH-]CO)OCBr | 351.7 |
| bromo | O=C(CBr)OCBr | O=C([CH-]Br)OCBr | 352.6 |
| benzyl | O=C(CCc1ccccc1)OCBr | O=C([CH-]Cc1ccccc1)OCBr | 353.2 |
| cyclopropyl | O=C(CC1CC1)OCBr | O=C([CH-]C1CC1)OCBr | 355.6 |
| dimethylamino | CN(C)CC(=O)OCBr | CN(C)[CH-]C(=O)OCBr | 355.6 |
| hydroxy | O=C(CO)OCBr | O=C([CH-]O)OCBr | 356.0 |
| H | CC(=O)OCBr | [CH2-]C(=O)OCBr | 356.1 |
| aminomethyl | NCCC(=O)OCBr | NC[CH-]C(=O)OCBr | 356.1 |
| fluoro | O=C(CF)OCBr | O=C([CH-]F)OCBr | 356.2 |
| methyl | CCC(=O)OCBr | C[CH-]C(=O)OCBr | 356.5 |
| isopropyl | CC(C)CC(=O)OCBr | CC(C)[CH-]C(=O)OCBr | 356.9 |
| methoxy | COCC(=O)OCBr | CO[CH-]C(=O)OCBr | 357.2 |
| amino | NCC(=O)OCBr | N[CH-]C(=O)OCBr | 357.3 |
| ethyl | CCCC(=O)OCBr | CC[CH-]C(=O)OCBr | 357.5 |
| tert-butyl | CC(C)(C)CC(=O)OCBr | CC(C)(C)[CH-]C(=O)OCBr | 360.3 |

### Proton affinity

| substituent | molecule | product | proton affinity (kcal/mol) |
| --- | --- | --- | --- |
| nitro | O=[N+]([O-])c1coc(C(F)(F)F)n1 | O=[N+]([O-])c1coc(C(F)(F)F)[nH+]1 | 185.0 |
| cyano | N#Cc1coc(C(F)(F)F)n1 | N#Cc1coc(C(F)(F)F)[nH+]1 | 185.9 |
| trifluoromethyl | FC(F)(F)c1coc(C(F)(F)F)n1 | FC(F)(F)c1coc(C(F)(F)F)[nH+]1 | 189.2 |
| fluoro | Fc1coc(C(F)(F)F)n1 | Fc1coc(C(F)(F)F)[nH+]1 | 189.3 |
| methylsulfonyl | CS(=O)(=O)c1coc(C(F)(F)F)n1 | CS(=O)(=O)c1coc(C(F)(F)F)[nH+]1 | 193.1 |
| chloro | FC(F)(F)c1nc(Cl)co1 | FC(F)(F)c1[nH+]c(Cl)co1 | 194.2 |
| formyl | O=Cc1coc(C(F)(F)F)n1 | O=Cc1coc(C(F)(F)F)[nH+]1 | 195.3 |
| bromo | FC(F)(F)c1nc(Br)co1 | FC(F)(F)c1[nH+]c(Br)co1 | 195.8 |
| hydroxy | Oc1coc(C(F)(F)F)n1 | Oc1coc(C(F)(F)F)[nH+]1 | 196.8 |
| carbamoyl | NC(=O)c1coc(C(F)(F)F)n1 | NC(=O)c1coc(C(F)(F)F)[nH+]1 | 197.6 |
| carboxy | O=C(O)c1coc(C(F)(F)F)n1 | O=C(O)c1coc(C(F)(F)F)[nH+]1 | 198.0 |
| acetyl | CC(=O)c1coc(C(F)(F)F)n1 | CC(=O)c1coc(C(F)(F)F)[nH+]1 | 199.4 |
| H | FC(F)(F)c1ncco1 | FC(F)(F)c1[nH+]cco1 | 199.5 |
| ethynyl | C#Cc1coc(C(F)(F)F)n1 | C#Cc1coc(C(F)(F)F)[nH+]1 | 199.6 |
| acetoxy | CC(=O)Oc1coc(C(F)(F)F)n1 | CC(=O)Oc1coc(C(F)(F)F)[nH+]1 | 201.0 |
| methoxycarbonyl | COC(=O)c1coc(C(F)(F)F)n1 | COC(=O)c1coc(C(F)(F)F)[nH+]1 | 201.4 |
| vinyl | C=Cc1coc(C(F)(F)F)n1 | C=Cc1coc(C(F)(F)F)[nH+]1 | 202.2 |
| amino | Nc1coc(C(F)(F)F)n1 | Nc1coc(C(F)(F)F)[nH+]1 | 202.4 |
| methoxy | COc1coc(C(F)(F)F)n1 | COc1coc(C(F)(F)F)[nH+]1 | 202.5 |
| methylthio | CSc1coc(C(F)(F)F)n1 | CSc1coc(C(F)(F)F)[nH+]1 | 202.8 |
| methyl | Cc1coc(C(F)(F)F)n1 | Cc1coc(C(F)(F)F)[nH+]1 | 203.9 |
| acetamido | CC(=O)Nc1coc(C(F)(F)F)n1 | CC(=O)Nc1coc(C(F)(F)F)[nH+]1 | 205.0 |
| ethyl | CCc1coc(C(F)(F)F)n1 | CCc1coc(C(F)(F)F)[nH+]1 | 205.3 |
| hydroxymethyl | OCc1coc(C(F)(F)F)n1 | OCc1coc(C(F)(F)F)[nH+]1 | 205.4 |
| phenyl | FC(F)(F)c1nc(-c2ccccc2)co1 | FC(F)(F)c1[nH+]c(-c2ccccc2)co1 | 205.4 |
| isopropyl | CC(C)c1coc(C(F)(F)F)n1 | CC(C)c1coc(C(F)(F)F)[nH+]1 | 206.0 |
| dimethylamino | CN(C)c1coc(C(F)(F)F)n1 | CN(C)c1coc(C(F)(F)F)[nH+]1 | 206.3 |
| tert-butyl | CC(C)(C)c1coc(C(F)(F)F)n1 | CC(C)(C)c1coc(C(F)(F)F)[nH+]1 | 206.9 |
| cyclopropyl | FC(F)(F)c1nc(C2CC2)co1 | FC(F)(F)c1[nH+]c(C2CC2)co1 | 207.1 |
| benzyl | FC(F)(F)c1nc(Cc2ccccc2)co1 | FC(F)(F)c1[nH+]c(Cc2ccccc2)co1 | 208.3 |
| aminomethyl | NCc1coc(C(F)(F)F)n1 | NCc1coc(C(F)(F)F)[nH+]1 | 209.2 |